Dissociation curves, computed (isolated molecules, molecules kept rigid in the shapes that they have in contact, zero with the same shapes far apart, ±0.4 kJ/mol):

**CCC1C=C1 and CC#N, C···C**

distance (Å): energy (kJ/mol)
2.99: -6.6
3.19: -12.4
3.39: -13.8
3.59: -13.0
3.79: -11.4
4.09: -8.9
4.39: -6.7
4.89: -4.1
5.39: -2.5
6.39: -1.1
7.39: -0.5
9.39: -0.2

**c1ccccc1 and OCCO, C···H**

2.14: -10.8
2.34: -18.1
2.54: -19.8
2.74: -18.9
2.94: -16.8
3.24: -13.5
3.54: -10.5
4.04: -6.8
4.54: -4.5
5.54: -2.0
6.54: -1.0
8.54: -0.4

**Cl[C@@H]1C=N1 and C1CCOC1, C···O**

2.59: -11.6
2.79: -23.4
2.99: -26.1
3.19: -24.7
3.39: -21.6
3.69: -16.8
3.99: -12.6
4.49: -7.9
4.99: -5.1
5.99: -2.3
6.99: -1.3
8.99: -0.5

**O[C@@H]1O[C@@H]1[SiH3] and Clc1ccccc1, H···Cl**

2.02: -12.3
2.22: -21.7
2.42: -23.8
2.62: -22.6
2.82: -20.1
3.12: -15.8
3.42: -12.1
3.92: -7.7
4.42: -4.9
5.42: -2.3
6.42: -1.2
8.42: -0.5

**C=COCO and Oc1ccccc1, O···H**

1.53: -13.5
1.73: -35.3
1.93: -40.1
2.13: -37.5
2.33: -32.2
2.63: -23.8
2.93: -16.8
3.43: -9.1
3.93: -5.0
4.93: -1.6
5.93: -0.7
7.93: -0.2

**CC=C=CCCl and S, Cl···S**

3.58: -10.1
3.78: -13.9
3.98: -14.8
4.18: -14.3
4.38: -13.1
4.68: -11.0
4.98: -9.0
5.48: -6.3
5.98: -4.3
6.98: -1.9
7.98: -0.9
9.98: -0.3